**Geometry (computed, isolated molecules, Å, at the energy minimum)**

37
C13H17N3O4
H 5.5845 -3.3245 3.6353
C -1.1929 3.2784 -2.9039
H 0.0404 1.6870 -1.1780
H -2.8506 -1.3703 -1.1670
C 1.9465 -2.8790 2.8997
H -1.0187 4.1851 -1.0997
C -1.1165 -0.1189 -1.5500
N -1.7509 3.9610 -1.7606
N 4.2263 -2.5223 2.3078
H 0.8986 -2.7402 2.6803
C 4.5335 -3.1939 3.4150
C -2.6086 -0.3385 -1.4118
C -0.9673 1.3954 -1.4889
C 2.6224 -1.6204 0.7874
H -4.0696 0.9582 -0.4190
H -3.0679 -0.0890 -2.3681
O -1.2358 1.8560 -2.7987
O 1.5319 -0.5125 -1.3358
H -2.8911 0.2211 0.6562
H -3.2611 3.6811 -0.3373
C -2.0739 1.8684 -0.5102
H -1.7783 3.4945 -3.7961
C 0.8116 -0.8426 -0.4327
H -3.4778 2.8188 -1.8542
H -0.6609 -0.5379 -2.4427
O 1.2100 -1.4214 0.7051
C 3.5558 -3.7066 4.2601
N 2.2572 -3.5522 4.0096
H 3.1359 -0.6601 0.7883
H -1.6166 2.1416 0.4428
C -3.0236 0.6650 -0.3286
C -2.7399 3.1109 -1.1048
O -0.5103 -0.7081 -0.3772
H -0.1637 3.6162 -3.0508
H 3.8253 -4.2499 5.1555
H 2.9697 -2.1828 -0.0782
C 2.9262 -2.3676 2.0512

Structure: O=C(OCc1cnccn1)O[C@H]1CC[C@@H]2CNCO[C@@H]21

29
C11H16OS
H 1.4626 -2.5071 -0.1084
H -2.3771 -1.0887 -0.8829
H 0.8390 -1.5409 -1.4519
H -2.2410 1.1791 -0.4329
H -1.6057 -2.2554 2.0245
H 1.4140 4.5907 -2.4789
C 0.8309 -1.6557 -0.3678
H 2.4229 1.4995 0.3943
C 2.3155 3.1088 -1.1274
C -0.4207 1.2904 0.7426
C -0.5948 -1.8903 0.1397
H -0.4711 -4.0287 -0.1932
H 3.3645 3.2665 -1.3230
C 0.4400 2.1525 -0.1347
C -0.5981 -2.0498 1.6635
H 0.2494 0.6028 1.2599
C 1.8069 2.1585 -0.2002
H -2.1240 -3.4075 -0.1409
O -1.1403 2.0745 1.6957
H -0.2419 -1.1554 2.1715
H -1.1191 -3.1269 -1.5671
C -1.1095 -3.1919 -0.4783
H 1.2783 -0.7615 0.0611
C 1.3192 3.8094 -1.7441
S -0.2310 3.3201 -1.2080
H 0.0454 -2.8830 1.9520
C -1.4582 0.5402 -0.0379
H -0.5290 2.7196 2.0604
C -1.5269 -0.7701 -0.2877

Structure: CC(C)(C)/C=C\[C@H](O)c1cccs1